**Tautomers (calculated, gas phase, 298.15 K, ±1.2 to 3 kJ/mol)**

tautomer A: tautomer B; ΔH (A to B) (kJ/mol); ΔG (A to B) (kJ/mol)
C=C(O)C(C)C: CC(=O)C(C)C; -47; -50
CC(C)=C(C)O: CC(=O)C(C)C; -46; -43
CCc1cccc(S(=O)(=O)NC=C(C)O)c1: CCc1cccc(S(=O)(=O)NCC(C)=O)c1; -30; -32
C=C(O)CNS(=O)(=O)c1cccc(CC)c1: CCc1cccc(S(=O)(=O)NCC(C)=O)c1; -53; -56
C=C(O)CNC(=O)NCCC: CCCNC(=O)NCC(C)=O; -39; -44
CCCN=C(O)NCC(C)=O: CCCNC(=O)NCC(C)=O; -69; -68
C=C(O)CNC(O)=NCCC: CCCNC(=O)NCC(C)=O; -108; -114
C=C(O)CN=C(O)NCCC: CCCNC(=O)NCC(C)=O; -114; -118
C=C(O)OC(C)(C)C: CC(=O)OC(C)(C)C; -118; -119
COC(O)=CN=CCC(C)C: COC(=O)CN=CCC(C)C; -70; -72
COC(O)C(=N)Cc1ccccc1: COC(=O)C(N)Cc1ccccc1; -79; -80
COC(O)=C(N)Cc1ccccc1: COC(=O)C(N)Cc1ccccc1; -109; -106
COC(O)C(N)=Cc1ccccc1: COC(=O)C(N)Cc1ccccc1; -82; -83